Calculated geometry (gas phase, Å, at the energy minimum)

19
C7H8N2O2
C 0.971 0.102 -1.463
N -0.852 1.940 2.191
C -1.596 1.401 1.000
H 0.121 2.011 -1.009
H 2.042 -2.986 -1.422
H 2.605 -1.704 -2.326
C -0.677 -0.888 0.535
O -0.920 1.299 3.228
N 1.802 -2.131 -1.895
O -0.204 2.961 2.029
H 0.174 -2.803 0.088
C 1.001 -1.262 -1.161
C 0.126 0.955 -0.771
C 0.165 -1.748 -0.153
H 1.610 0.490 -2.245
H -1.880 2.271 0.416
H -1.312 -1.276 1.320
C -0.710 0.472 0.233
H -2.467 0.896 1.404
SMILES: Nc1ccc(C[N+](=O)[O-])cc1

7
CH2BrNO2
H -0.994 -0.897 -0.536
H 0.812 -0.946 -0.724
Br 0.136 -1.294 1.641
O -1.051 1.461 0.028
N 0.015 0.882 -0.093
O 1.114 1.401 -0.177
C -0.031 -0.608 -0.139
SMILES: O=[N+]([O-])CBr